## Electron affinities of radicals (calculated, gas phase, 298.15 K, machine-learned potential, ±3 kJ/mol)

radical: anion | electron affinity (kJ/mol)
- Cc1cc(C(F)F)c(S([NH])(=O)=O)cc1OC(F)(F)F: Cc1cc(C(F)F)c(S([NH-])(=O)=O)cc1OC(F)(F)F | 385.1